A relaxed molecule: calculated positions (Å); atoms in the order of the SMILES, hydrogens last

20
C7H9NO3
N 1.188 -1.551 1.030
C 0.024 -0.801 0.641
O -0.799 -0.575 1.775
C -0.727 -1.615 -0.413
C -2.022 -1.008 -0.869
O -2.594 -0.103 -0.306
C 0.463 0.525 0.087
C 0.533 1.762 0.636
C 1.070 2.619 -0.380
C 1.277 1.833 -1.462
O 0.912 0.548 -1.199
H 1.735 -0.999 1.679
H 0.894 -2.389 1.518
H -1.596 -0.133 1.451
H -0.958 -2.600 0.002
H -0.089 -1.780 -1.282
H -2.461 -1.454 -1.778
H 0.232 2.024 1.634
H 1.267 3.673 -0.312
H 1.652 2.020 -2.451

Bonds of each atom but hydrogen, with their lengths:
N1: C2 1.438, H12 1.012, H13 1.013
C2: N1 1.438, O3 1.419, C4 1.529, C7 1.503
O3: C2 1.419, H14 0.967
C4: C2 1.529, C5 1.501, H15 1.094, H16 1.091
C5: C4 1.501, O6 1.210, H17 1.104
O6: C5 1.210
C7: C2 1.503, C8 1.355, O11 1.362
C8: C7 1.355, C9 1.434, H18 1.075
C9: C8 1.434, C10 1.353, H19 1.074
C10: C9 1.353, O11 1.361, H20 1.074
O11: C7 1.362, C10 1.361

Double bond: C5=O6
Aromatic bonds: C7:C8, C7:O11, C8:C9, C9:C10, C10:O11

SMILES: N[C@](O)(CC=O)c1ccco1